# Bonds broken and formed (calculated, isolated molecules, 298.15 K, bond dissociation enthalpies in kcal/mol, ±0.5 kcal/mol)

C1CC2CCC2CCN1 + chloromethane, CCl -> methane, C + ClC12CCNCCC1CC2; broken H-C in C1CC2CCC2CCN1 95.8, C-Cl in chloromethane, CCl 83.6; formed H-C in methane, C 104.7, C-Cl in ClC12CCNCCC1CC2 84.9; ΔH 179.4 - 189.6 = -10.2 kcal/mol